**Reaction thermochemistry, calculated (gas phase, 298.15 K, from a machine-learned potential, ±0.8 kcal/mol)**

| reaction | type | reaction enthalpy (kcal/mol) |
| --- | --- | --- |
| CC(=O)Nc1nc(C(C)(C)C)c[nH]1 + methane (C) → ethane (CC) + CC(=O)Nc1nc(C(C)C)c[nH]1 | exchange of groups with methane | 5.3 |
| CC(=O)Nc1nc(C(C)(C)C)c[nH]1 + chlorine (ClCl) → CC(C)(C)c1c[nH]c(NC(=O)CCl)n1 + hydrogen chloride (Cl) | chlorination of a saturated carbon | -25.9 |
| CC(=O)Nc1nc(C(C)(C)C)c[nH]1 + nitric acid (O[N+](=O)[O-]) → CC(=O)Nc1nc(C(C)(C)C)c([N+](=O)[O-])[nH]1 + water (O) | nitration of the aromatic ring with nitric acid | -26.8 |
| CC(=O)Nc1nc(C(C)(C)C)c[nH]1 + water (O) → acetic acid (CC(=O)O) + CC(C)(C)c1c[nH]c(N)n1 | hydrolysis of the C(=O)-N bond | 6.6 |
| CC(=O)Nc1nc(C(C)(C)C)c[nH]1 + chlorine (ClCl) → CC(=O)Nc1nc(C(C)(C)C)c(Cl)[nH]1 + hydrogen chloride (Cl) | chlorination of the aromatic ring | -24.3 |
| CC(=O)Nc1nc(C(C)(C)C)c[nH]1 + chlorine (ClCl) → CC(=O)Nc1nc(C(C)(C)CCl)c[nH]1 + hydrogen chloride (Cl) | chlorination of a saturated carbon | -29.2 |